**Vibrations of COCc1ccc(P(C)C)[nH]1, C8H14NOP, calculated (isolated molecules, harmonic)**

Harmonic vibrations (cm^-1): 17, 41, 78, 110, 123, 160, 200, 206, 220, 244, 263, 315, 343, 394, 441, 490, 566, 640, 667, 693, 725, 751, 790, 831, 860, 890, 918, 942, 961, 974, 1010, 1021, 1060, 1138, 1154, 1186, 1220, 1254, 1288, 1306, 1316, 1331, 1384, 1412, 1462, 1464, 1467, 1476, 1479, 1481, 1488, 1496, 1502, 1517, 1610, 3001, 3015, 3030, 3032, 3063, 3088, 3117, 3118, 3133, 3133, 3145, 3234, 3250, 3650
Zero-point energy: 132.1 kcal/mol
Entropy at 298.15 K (vibrations below 60 cm^-1 counted as 60): 471.5 J/(mol K)
Rotational constants (GHz): 2.037, 0.468, 0.447